# Computed isomers (gas phase, 298.15 K)

## C2H6O2Si (±1 kJ/mol)

isomer	relative enthalpy (kJ/mol)
[SiH3][C@H]1COO1	419.3
O[C@H]1O[C@@H]1[SiH3]	163.1
O=CCO[SiH3]	0.0

## C4H7NO2S (±0.8 kJ/mol)

isomer	relative enthalpy (kJ/mol)
N#C[C@H](O)[C@@H](O)CS	2.6
N#C[C@H](O)[C@H](O)CS	0.0

## C19H32N4 (±1.4 kJ/mol)

isomer	relative enthalpy (kJ/mol)
CN(C)c1cc(/N=C\C2CC[C@H]3CCCCCC[C@@H]3CC2)[nH]n1	14.9
CN(C)c1cc(/N=C/[C@@H]2CC[C@@H]3CCCCCC[C@@H]3CC2)[nH]n1	7.2
CN(C)c1cc(/N=C/[C@H]2CC[C@@H]3CCCCCC[C@@H]3CC2)[nH]n1	6.0
CN(C)c1cc(/N=C/C2CC[C@H]3CCCCCC[C@@H]3CC2)[nH]n1	0.0

## C10H12FNO2 (±1 kJ/mol)

isomer	relative enthalpy (kJ/mol)
CO/C(CO)=N\Cc1ccc(F)cc1	2.0
CO/C(CO)=N/Cc1ccc(F)cc1	0.0

## C8H12NO2P (±0.9 kJ/mol)

isomer	relative enthalpy (kJ/mol)
CP(C)[C@H](O)/C=C\C(=O)CC#N	5.3
CP(C)[C@H](O)/C=C/C(=O)CC#N	0.0

## C8H10O2S3 (±2 kJ/mol)

isomer	relative enthalpy (kJ/mol)
C[S@](=O)CC(=O)SCc1cccs1	88.0
COC(=O)CSSCc1cccs1	0.0

## C6H12ClNO2 (±1.9 kJ/mol)

isomer	relative enthalpy (kJ/mol)
CC(C)(C)C[C@H](Cl)[N+](=O)[O-]	309.5
COCCOC(=N)CCCl	149.9
COCCC(=N)OCCCl	149.5
COCCN(C=O)CCCl	117.9
O=CN(CCCl)CCCO	66.5
COCC[C@H](Cl)NC(C)=O	55.8
CC(C)[C@H](N)C(=O)OCCl	47.5
CC(C)COC(=O)[C@H](N)Cl	28.3
CN(C)[C@H](Cl)CCC(=O)O	24.5
CC(C)N[C@H](CCl)C(=O)O	16.7
CC(C)CNC(=O)OCCl	6.4
CC(C)COC(=O)NCCl	0.0

## C13H15NO2 (±3 kJ/mol)

isomer	relative enthalpy (kJ/mol)
C#CCCC(=O)N(C)COc1ccccc1	169.3
CC#CCC(=O)N(C)COc1ccccc1	151.7
Nc1ccc(/C(O)=C/C(=O)CC2CC2)cc1	45.8
CC(=O)C/C=N\C(=O)Cc1ccc(C)cc1	0.0